**Electron affinities of radicals (computed, isolated molecules, 298.15 K, machine-learned potential, ±1.8 kJ/mol)**

radical	anion	electron affinity (kJ/mol)
[S]C1CCCC1Cl	[S-]C1CCCC1Cl	242.0